## Calculated proton affinities (gas phase, 298.15 K, machine-learned potential, ±0.6 kcal/mol)

### O=C1CC(=O)N(c2ccccc2)C(=O)N1

| ion formed | atom | proton affinity (kcal/mol) |
| --- | --- | --- |
| O=C1CC(=O)N(c2ccccc2)C(=[OH+])N1 | O | 201.9 |
| O=C1CC(=[OH+])N(c2ccccc2)C(=O)N1 | O | 201.6 |
| O=C1CC(=[OH+])NC(=O)N1c1ccccc1 | O | 193.8 |

### COC(=O)c1ccc(C=O)cn1

| ion formed | atom | proton affinity (kcal/mol) |
| --- | --- | --- |
| COC(=O)c1ccc(C=O)c[nH+]1 | N | 219.8 |
| COC(=[OH+])c1ccc(C=O)cn1 | O | 206.7 |
| COC(=O)c1ccc(C=[OH+])cn1 | O | 191.3 |